One bond to hydrogen stretched or pressed: computed positions (Å) and forces (kcal/mol/Å, ±0.2); atoms in the order of the SMILES, hydrogens last

| molecule | bond | relaxed length (Å) | length (Å) | force on H, away from its neighbour (kcal/mol/Å) | energy above the relaxed shape (kcal/mol) |
| --- | --- | --- | --- | --- | --- |
| NC[C@@H](Cl)CCCF | C6–H16 | 1.091 | 0.960 | 145.7 | 8.3 |
| OB(O)c1cc(Br)n[nH]1 | C5–H12 | 1.074 | 0.988 | 93.6 | 3.7 |
| CN(C)/C=C\[C@@H](O)[C@H]1CO1 | C6–H19 | 1.096 | 1.314 | -84.9 | 11.5 |
| COc1ccc(-c2cc(F)[nH]n2)cc1 | C1–H17 | 1.091 | 1.003 | 85.2 | 3.4 |

**NC[C@@H](Cl)CCCF**

19
positions, forces
N -0.641 1.856 2.458 -0.8 -0.1 0.3
C -0.533 1.698 1.022 1.1 -0.4 0.1
C -0.307 0.282 0.505 -0.3 1.1 0.0
Cl -1.703 -0.749 1.000 0.2 0.1 0.1
C -0.137 0.246 -1.001 -0.7 -1.4 2.5
C 0.054 -1.141 -1.605 -23.3 -13.2 135.9
C 1.190 -1.917 -0.985 -1.2 -0.5 2.9
F 2.363 -1.168 -1.041 0.0 0.0 -0.3
H -1.400 1.288 2.811 0.6 0.3 -0.2
H 0.203 1.538 2.916 0.0 0.0 0.0
H 0.306 2.304 0.669 -0.3 -0.2 0.1
H -1.435 2.096 0.557 -0.4 0.1 -0.1
H 0.555 -0.157 1.008 -0.1 -0.1 -0.2
H 0.736 0.860 -1.232 0.4 0.2 -0.3
H -1.003 0.724 -1.463 -0.2 0.1 -0.1
H 0.214 -1.050 -2.547 24.5 14.2 -142.9
H -0.855 -1.732 -1.486 -0.1 -0.1 2.4
H 1.371 -2.848 -1.520 0.1 0.2 0.0
H 1.000 -2.144 0.064 0.5 -0.4 -0.3

**OB(O)c1cc(Br)n[nH]1**

13
positions, forces
O -2.189 -0.714 -0.682 -0.6 -0.6 0.0
B -1.079 -0.966 0.074 0.2 0.3 -0.2
O -0.898 -2.042 0.884 0.0 -0.2 0.2
C 0.060 0.078 -0.018 0.7 1.3 -0.7
C 1.303 0.171 0.588 -37.4 58.4 -59.9
C 1.852 1.356 0.078 -1.6 -0.9 -0.3
Br 3.520 2.086 0.482 0.2 0.1 0.0
N 1.043 1.971 -0.776 -0.1 0.9 -0.6
N -0.031 1.175 -0.814 0.4 -0.3 0.7
H -2.890 -1.363 -0.626 0.3 0.5 -0.1
H -1.623 -2.666 0.915 -0.1 -0.1 0.1
H 1.706 -0.458 1.234 38.3 -59.6 61.2
H -0.807 1.427 -1.399 -0.2 0.1 -0.3

**CN(C)/C=C\[C@@H](O)[C@H]1CO1**

23
positions, forces
C -0.338 2.319 1.626 0.3 -0.2 0.6
N -0.429 1.086 0.852 0.4 0.4 0.4
C -1.712 0.421 1.087 -0.6 0.1 -0.3
C -0.260 1.365 -0.542 0.4 -0.6 0.5
C 0.522 0.647 -1.346 4.8 0.0 -1.9
C 1.361 -0.540 -0.950 62.8 5.1 -28.6
O 1.654 -0.602 0.420 1.4 -1.9 -9.2
C 0.677 -1.803 -1.440 6.5 -0.5 -2.6
C 0.692 -3.027 -0.647 0.4 -0.3 0.1
O -0.484 -2.202 -0.717 -0.1 1.2 0.9
H -1.116 3.038 1.338 0.0 0.1 0.0
H 0.637 2.776 1.471 -0.1 0.0 -0.1
H -0.452 2.088 2.684 -0.1 0.0 -0.3
H -2.556 1.050 0.772 0.3 -0.2 0.2
H -1.734 -0.517 0.540 0.0 -0.1 -0.1
H -1.811 0.216 2.152 0.0 0.0 0.0
H -0.829 2.207 -0.938 -0.1 -0.4 0.0
H 0.544 0.915 -2.395 -0.2 -0.4 0.1
H 2.503 -0.460 -1.596 -74.5 -5.7 40.4
H 0.953 -0.092 0.871 -1.1 2.4 0.1
H 0.577 -1.883 -2.519 -0.1 0.3 0.2
H 1.193 -3.005 0.310 -0.2 0.0 -0.6
H 0.599 -3.985 -1.143 -0.1 0.5 0.2

**COc1ccc(-c2cc(F)[nH]n2)cc1**

23
positions, forces
C -2.660 1.284 -3.186 -59.0 25.5 47.8
O -2.831 0.380 -2.112 -0.7 -1.5 2.5
C -1.771 0.207 -1.279 -0.3 -0.1 -0.2
C -0.550 0.858 -1.412 -0.4 -0.3 0.2
C 0.465 0.600 -0.493 1.0 0.3 0.0
C 0.288 -0.295 0.555 -0.7 0.0 -0.2
C 1.364 -0.562 1.514 0.2 -0.1 -0.2
C 2.666 0.005 1.541 0.0 0.7 -1.1
C 3.243 -0.592 2.622 0.7 -0.5 1.1
F 4.449 -0.463 3.145 -0.6 0.0 -0.2
N 2.358 -1.433 3.179 0.0 -0.6 0.6
N 1.184 -1.431 2.507 0.0 0.0 0.2
C -0.949 -0.943 0.672 0.3 0.1 -0.1
C -1.964 -0.697 -0.230 0.4 0.4 -0.4
H -3.600 1.286 -3.726 -1.3 0.8 0.7
H -2.447 2.291 -2.824 -1.5 0.8 0.8
H -1.922 0.986 -3.797 62.8 -25.8 -51.4
H -0.373 1.560 -2.212 0.1 0.2 -0.3
H 1.411 1.114 -0.609 -0.5 -0.2 0.0
H 3.114 0.727 0.885 -0.1 -0.1 0.1
H 2.484 -2.018 3.984 -0.1 0.4 -0.5
H -1.100 -1.643 1.481 0.1 0.0 0.2
H -2.920 -1.194 -0.148 -0.4 -0.2 0.2